## Geometry, computed (gas phase, Å, at the energy minimum)

62
C23H38O
H 5.046 2.048 -0.325
H -2.993 -1.892 0.122
C -3.736 -0.187 -0.959
C -4.638 1.693 -2.104
H -0.950 0.155 -0.807
H 3.912 -1.420 1.185
H 2.467 1.809 3.486
C -3.647 2.001 0.282
C 3.945 0.396 -1.088
H -4.651 1.848 0.693
H -1.610 1.630 0.859
H -2.842 -0.664 -2.867
C 1.810 1.611 2.640
C 3.104 -0.839 -0.746
C -4.667 0.496 -3.089
H -4.721 -0.349 -0.500
H 0.462 -0.220 2.731
H 2.968 -1.375 -1.695
H -2.584 1.532 -1.512
C 1.495 -2.766 0.756
H 2.204 -0.537 2.669
C 0.848 -1.748 -0.167
H 2.871 -3.593 -0.676
H -5.690 0.170 -3.270
H 0.767 -2.202 -1.167
H 3.364 -3.815 0.992
H -3.742 -0.349 1.783
C -2.770 -0.133 1.328
H 4.680 0.119 -1.848
C 2.457 1.662 1.233
H 2.338 2.588 0.665
C -2.715 -0.845 -0.033
H 0.524 1.001 0.667
C 1.481 0.506 0.854
H 1.271 0.071 -1.188
H 0.871 -3.660 0.768
H -3.497 3.079 0.196
H -4.440 2.641 -2.603
H -2.692 1.827 2.218
H -2.008 -0.549 1.985
H -4.246 0.768 -4.056
C -3.836 -0.624 -2.419
C 3.769 -1.845 0.190
C 1.415 0.145 2.357
C 4.700 1.082 0.050
C -1.307 -0.862 -0.606
H 4.762 -2.098 -0.191
H -5.600 1.788 -1.596
H 5.603 0.511 0.280
H 3.280 1.123 -1.565
C -3.570 1.329 -1.076
C 1.676 -0.461 -0.319
H 0.929 2.249 2.706
H -1.288 -1.411 -1.555
H -4.285 -1.610 -2.538
O -0.462 -1.511 0.323
C 3.928 1.293 1.352
H 4.421 2.085 1.923
H 1.509 -2.372 1.772
C -2.612 1.385 1.223
H 4.009 0.400 1.972
C 2.912 -3.103 0.301

Structure: C1C[C@@H]2CCC[C@H]2[C@@H](CO[C@@H]2CCC[C@@H]3CCC[C@@H]4CC[C@@H]4[C@@H]32)C1

24
C7H9F3O4S
H 1.163 1.061 -1.991
C -1.117 -2.649 1.164
F -1.654 2.432 -3.606
F -1.148 4.507 -3.338
C -1.415 3.384 -2.704
F -2.540 3.547 -2.003
H -1.336 1.994 -0.411
O 0.456 -0.149 -0.527
H 2.502 -1.036 0.505
S 1.087 -1.628 2.286
H 2.400 -2.813 0.739
C 0.378 0.988 -1.253
C -0.564 -0.318 0.455
H 3.348 -1.814 1.880
O 0.977 -2.796 3.109
C -0.309 -1.592 1.189
O 1.172 -0.324 2.877
H -2.009 -2.644 0.552
C -0.524 1.958 -1.119
H -1.540 -0.361 -0.035
H -0.539 0.525 1.150
H -0.905 -3.518 1.770
O -0.362 3.092 -1.916
C 2.479 -1.846 1.226

Structure: C=C(CO/C=C/OC(F)(F)F)S(C)(=O)=O

24
C7H9F3O4S
F 0.858 1.499 -3.914
H 2.962 0.161 -0.066
C -1.436 0.146 -1.749
H 0.209 -2.359 2.638
O -1.039 1.133 0.346
C -0.102 -0.387 1.991
H 1.326 0.846 -0.322
O 1.920 1.166 2.386
H -0.650 1.663 2.246
H -2.018 0.535 2.073
F -0.768 0.168 -4.394
C -1.009 0.777 1.729
C -0.505 -1.574 2.438
S 1.645 -0.116 1.803
H -1.978 -0.528 -2.392
H 1.587 -0.929 -0.405
F 0.842 -0.517 -3.154
H -2.388 -0.432 0.017
C -1.656 0.221 -0.441
O 2.325 -1.288 2.268
H -1.554 -1.761 2.631
C 0.084 0.546 -3.439
C 1.893 0.004 0.062
O -0.547 1.025 -2.351

Structure: C=C(CO/C=C\OC(F)(F)F)S(C)(=O)=O